**Enthalpies of homolysis (computed, isolated molecules, 298.15 K, machine-learned potential, ±2 kJ/mol)**

C1CC2SCCC2CS1

{"bond": "C-H", "radicals_formed": "[CH]1CSCC2CCSC12 + [H]", "enthalpy_of_homolysis_kj_per_mol": 414.4}
{"bond": "C-H", "radicals_formed": "[CH]1CSC2CCSCC12 + [H]", "enthalpy_of_homolysis_kj_per_mol": 413.8}
{"bond": "C-H", "radicals_formed": "C1CC2SCC[C]2CS1 + [H]", "enthalpy_of_homolysis_kj_per_mol": 402.0}
{"bond": "C-H", "radicals_formed": "[CH]1CC2SCCC2CS1 + [H]", "enthalpy_of_homolysis_kj_per_mol": 389.3}
{"bond": "C-H", "radicals_formed": "[CH]1SCCC2SCCC12 + [H]", "enthalpy_of_homolysis_kj_per_mol": 389.1}
{"bond": "C-H", "radicals_formed": "[CH]1CC2CSCCC2S1 + [H]", "enthalpy_of_homolysis_kj_per_mol": 382.1}
{"bond": "C-H", "radicals_formed": "C1C[C]2SCCC2CS1 + [H]", "enthalpy_of_homolysis_kj_per_mol": 375.3}

CCN(C)C(=O)CCN

{"bond": "C-H", "radicals_formed": "[CH2]CN(C)C(=O)CCN + [H]", "enthalpy_of_homolysis_kj_per_mol": 426.7}
{"bond": "N-H", "radicals_formed": "CCN(C)C(=O)CC[NH] + [H]", "enthalpy_of_homolysis_kj_per_mol": 423.4}
{"bond": "C-H", "radicals_formed": "CCN(C)C(=O)[CH]CN + [H]", "enthalpy_of_homolysis_kj_per_mol": 405.7}
{"bond": "C-H", "radicals_formed": "C[CH]N(C)C(=O)CCN + [H]", "enthalpy_of_homolysis_kj_per_mol": 390.5}
{"bond": "C-H", "radicals_formed": "CCN(C)C(=O)C[CH]N + [H]", "enthalpy_of_homolysis_kj_per_mol": 387.1}
{"bond": "C-H", "radicals_formed": "[CH2]N(CC)C(=O)CCN + [H]", "enthalpy_of_homolysis_kj_per_mol": 383.0}
{"bond": "C-N", "radicals_formed": "CC[N]C + NCC[C]=O", "enthalpy_of_homolysis_kj_per_mol": 381.3}
{"bond": "C-N", "radicals_formed": "[CH2]C + C[N]C(=O)CCN", "enthalpy_of_homolysis_kj_per_mol": 375.6}
{"bond": "C-N", "radicals_formed": "CC[N]C(=O)CCN + [CH3]", "enthalpy_of_homolysis_kj_per_mol": 373.3}
{"bond": "C-N", "radicals_formed": "[CH2]CC(=O)N(C)CC + [NH2]", "enthalpy_of_homolysis_kj_per_mol": 366.6}
{"bond": "C-C", "radicals_formed": "CCN(C)[C]=O + [CH2]CN", "enthalpy_of_homolysis_kj_per_mol": 365.8}
{"bond": "C-C", "radicals_formed": "[CH3] + [CH2]N(C)C(=O)CCN", "enthalpy_of_homolysis_kj_per_mol": 341.9}
{"bond": "C-C", "radicals_formed": "[CH2]C(=O)N(C)CC + [CH2]N", "enthalpy_of_homolysis_kj_per_mol": 339.7}

NCNc1c[nH]nn1

{"bond": "C-H", "radicals_formed": "NCNc1[c][nH]nn1 + [H]", "enthalpy_of_homolysis_kj_per_mol": 468.5}
{"bond": "C-N", "radicals_formed": "[NH]CN + [c]1c[nH]nn1", "enthalpy_of_homolysis_kj_per_mol": 447.8}
{"bond": "N-H", "radicals_formed": "[NH]CNc1c[nH]nn1 + [H]", "enthalpy_of_homolysis_kj_per_mol": 425.3}
{"bond": "C-H", "radicals_formed": "N[CH]Nc1c[nH]nn1 + [H]", "enthalpy_of_homolysis_kj_per_mol": 381.7}
{"bond": "N-H", "radicals_formed": "NC[N]c1c[nH]nn1 + [H]", "enthalpy_of_homolysis_kj_per_mol": 370.4}
{"bond": "N-H", "radicals_formed": "NCNC1=C[N]N=N1 + [H]", "enthalpy_of_homolysis_kj_per_mol": 367.8}
{"bond": "C-N", "radicals_formed": "[NH2] + [CH2]Nc1c[nH]nn1", "enthalpy_of_homolysis_kj_per_mol": 338.6}
{"bond": "C-N", "radicals_formed": "[CH2]N + [NH]c1c[nH]nn1", "enthalpy_of_homolysis_kj_per_mol": 287.7}